**Reaction energies, calculated (gas phase, 298.15 K, ±0.6 kcal/mol)**

reaction: type, reaction enthalpy (kcal/mol), ΔG (kcal/mol)
c1nc2c(o1)CC2 + ClCl → ClC1Cc2ncoc21 + Cl: chlorination of a saturated carbon, -28.5, -28.0
c1nc2c(o1)CC2 + ClCl → Clc1nc2c(o1)CC2 + Cl: chlorination of the aromatic ring, -25.7, -25.4
c1nc2c(o1)CC2 + O[N+](=O)[O-] → O=[N+]([O-])c1nc2c(o1)CC2 + O: nitration of the aromatic ring with nitric acid, -19.6, -18.4
c1nc2c(o1)CC2 + ClCl → ClC1Cc2ocnc21 + Cl: chlorination of a saturated carbon, -28.8, -28.3